Reaction thermochemistry, computed (isolated molecules, 298.15 K, ±0.019 to 0.04 eV)

reaction	type	reaction enthalpy (eV)
NCc1ccc(Br)cn1 + ClCl → NCc1cc(Cl)c(Br)cn1 + Cl	chlorination of the aromatic ring	-1.204
NCc1ccc(Br)cn1 + Cl → NCc1ccc(Cl)cn1 + Br	exchange of bromine for chlorine	0.051
NCc1ccc(Br)cn1 + O[N+](=O)[O-] → NCc1ncc(Br)cc1[N+](=O)[O-] + O	nitration of the aromatic ring with nitric acid	-1.093
NCc1ccc(Br)cn1 + O[N+](=O)[O-] → NCc1ccc(Br)c([N+](=O)[O-])n1 + O	nitration of the aromatic ring with nitric acid	-1.045
NCc1ccc(Br)cn1 + ClCl → NCc1ccc(Br)c(Cl)n1 + Cl	chlorination of the aromatic ring	-1.257
NCc1ccc(Br)cn1 + ClCl → NC(Cl)c1ccc(Br)cn1 + Cl	chlorination of a saturated carbon	-1.494
O=[N+]([O-])c1cc2ccc(Br)cc2o1 + ClCl → O=[N+]([O-])c1oc2cc(Br)ccc2c1Cl + Cl	chlorination of the aromatic ring	-1.010
O=[N+]([O-])c1cc2ccc(Br)cc2o1 + 3 [H][H] → Nc1cc2ccc(Br)cc2o1 + 2 O	reduction of the nitro group with hydrogen	-5.118
O=[N+]([O-])c1cc2ccc(Br)cc2o1 + ClCl → O=[N+]([O-])c1cc2cc(Cl)c(Br)cc2o1 + Cl	chlorination of the aromatic ring	-1.120
O=[N+]([O-])c1cc2ccc(Br)cc2o1 + Cl → O=[N+]([O-])c1cc2ccc(Cl)cc2o1 + Br	exchange of bromine for chlorine	0.046
O=[N+]([O-])c1cc2ccc(Br)cc2o1 + O[N+](=O)[O-] → O=[N+]([O-])c1cc2cc([N+](=O)[O-])c(Br)cc2o1 + O	nitration of the aromatic ring with nitric acid	-0.929
O=[N+]([O-])c1cc2ccc(Br)cc2o1 + O[N+](=O)[O-] → O=[N+]([O-])c1cc2ccc(Br)c([N+](=O)[O-])c2o1 + O	nitration of the aromatic ring with nitric acid	-0.765
N#CCBCS + O → NC(=O)CBCS	addition of water to the C≡N bond	-0.920
N#CCBCS + C → C#N + CCBCS	exchange of groups with methane	0.347
CCN=CCCl + C → CC + CN=CCCl	exchange of groups with methane	0.189
CCN=CCCl + O → CCN=CCO + Cl	exchange of chlorine for hydroxyl	0.117
CCN=CCCl + C → CC=NCC + CCl	exchange of groups with methane	0.099
CCN=CCCl + ClCl → CC(Cl)N=CCCl + Cl	chlorination of a saturated carbon	-1.419
CCN=CCCl + ClCl → ClCC=NCCCl + Cl	chlorination of a saturated carbon	-1.235
CCN=CCCl + [H][H] → CCNCCCl	hydrogenation of the C=N bond	-0.962